A relaxed molecule: calculated positions (Å); atoms in the order of the SMILES, hydrogens last

16
C5H7ClN2O
C 2.500 -1.654 -1.217
C 1.799 -0.818 -0.180
O 2.312 -0.503 0.871
N 0.508 -0.447 -0.500
C -0.273 0.299 0.361
C -1.531 0.685 0.095
C -2.267 1.469 1.057
N -3.466 1.832 0.777
Cl -4.189 2.765 2.040
H 3.523 -1.303 -1.309
H 2.012 -1.622 -2.188
H 2.528 -2.685 -0.869
H 0.128 -0.729 -1.386
H 0.229 0.551 1.283
H -2.028 0.430 -0.832
H -1.782 1.732 1.996

Bonds of each atom but hydrogen, with their lengths:
C1: C2 1.505, H10 1.085, H11 1.087, H12 1.089
C2: C1 1.505, O3 1.211, N4 1.381
O3: C2 1.211
N4: C2 1.381, C5 1.381, H13 1.004
C5: N4 1.381, C6 1.343, H14 1.080
C6: C5 1.343, C7 1.443, H15 1.082
C7: C6 1.443, N8 1.284, H16 1.089
N8: C7 1.284, Cl9 1.729
Cl9: N8 1.729

Double bonds: C2=O3, C5=C6, C7=N8

SMILES: CC(=O)N/C=C/C=N/Cl